Calculated isomers of C9H7N3O (isolated molecules, 298.15 K, from a machine-learned potential, ±0.6 kcal/mol):

| isomer | relative enthalpy (kcal/mol) |
| --- | --- |
| O=C(c1ccnnc1)c1cc[nH]c1 | 0.0 |
| c1ccc(/N=N/c2ccno2)cc1 | 33.7 |